Bond dissociation enthalpies, computed (isolated molecules, 298.15 K, ±3 kJ/mol):

N#Cc1ccc(CSCC=O)cc1

| bond | radicals formed | bond dissociation enthalpy (kJ/mol) |
| --- | --- | --- |
| C-C | [C]#N + O=CCSCc1cc[c]cc1 | 560.5 |
| C-H | N#Cc1c[c]c(CSCC=O)cc1 + hydrogen atom ([H]) | 480.0 |
| C-H | N#Cc1[c]cc(CSCC=O)cc1 + hydrogen atom ([H]) | 479.0 |
| C-C | N#Cc1cc[c]cc1 + [CH2]SCC=O | 412.1 |
| C-H | N#Cc1ccc(CSC[C]=O)cc1 + hydrogen atom ([H]) | 377.7 |
| C-H | N#Cc1ccc([CH]SCC=O)cc1 + hydrogen atom ([H]) | 360.5 |
| C-H | N#Cc1ccc(CS[CH]C=O)cc1 + hydrogen atom ([H]) | 353.8 |
| C-C | [CH2]SCc1ccc(C#N)cc1 + formyl radical ([CH]=O) | 326.5 |
| C-S | N#Cc1ccc(C[S])cc1 + [CH2]C=O | 291.6 |
| C-S | [CH2]c1ccc(C#N)cc1 + O=CC[S] | 267.2 |

N#Cc1ccc(CSCOc2ccccc2)cc1

| bond | radicals formed | bond dissociation enthalpy (kJ/mol) |
| --- | --- | --- |
| C-C | [C]#N + [c]1ccc(CSCOc2ccccc2)cc1 | 563.3 |
| C-H | N#Cc1[c]cc(CSCOc2ccccc2)cc1 + hydrogen atom ([H]) | 478.3 |
| C-H | N#Cc1ccc(CSCOc2cc[c]cc2)cc1 + hydrogen atom ([H]) | 475.9 |
| C-H | N#Cc1c[c]c(CSCOc2ccccc2)cc1 + hydrogen atom ([H]) | 474.4 |
| C-H | N#Cc1ccc(CSCOc2c[c]ccc2)cc1 + hydrogen atom ([H]) | 471.0 |
| C-H | N#Cc1ccc(CSCOc2[c]cccc2)cc1 + hydrogen atom ([H]) | 468.3 |
| C-O | N#Cc1ccc(CSC[O])cc1 + phenyl radical ([c]1ccccc1) | 422.2 |
| C-C | N#Cc1cc[c]cc1 + [CH2]SCOc1ccccc1 | 415.0 |
| C-H | N#Cc1ccc(CS[CH]Oc2ccccc2)cc1 + hydrogen atom ([H]) | 389.3 |
| C-H | N#Cc1ccc([CH]SCOc2ccccc2)cc1 + hydrogen atom ([H]) | 355.3 |
| C-S | N#Cc1ccc(C[S])cc1 + [CH2]Oc1ccccc1 | 313.1 |
| C-S | [CH2]c1ccc(C#N)cc1 + [S]COc1ccccc1 | 265.6 |
| C-O | [CH2]SCc1ccc(C#N)cc1 + phenoxy radical ([O]c1ccccc1) | 257.5 |

N#Cc1ccc(CSCc2ccncc2)cc1

| bond | radicals formed | bond dissociation enthalpy (kJ/mol) |
| --- | --- | --- |
| C-C | [C]#N + [c]1ccc(CSCc2ccncc2)cc1 | 560.0 |
| C-H | N#Cc1[c]cc(CSCc2ccncc2)cc1 + hydrogen atom ([H]) | 478.8 |
| C-H | N#Cc1c[c]c(CSCc2ccncc2)cc1 + hydrogen atom ([H]) | 475.4 |
| C-H | N#Cc1ccc(CSCc2[c]cncc2)cc1 + hydrogen atom ([H]) | 474.3 |
| C-H | N#Cc1ccc(CSCc2c[c]ncc2)cc1 + hydrogen atom ([H]) | 448.6 |
| C-C | N#Cc1cc[c]cc1 + [CH2]SCc1ccncc1 | 411.1 |
| C-C | [CH2]SCc1ccc(C#N)cc1 + [c]1ccncc1 | 407.0 |
| C-H | N#Cc1ccc(CS[CH]c2ccncc2)cc1 + hydrogen atom ([H]) | 357.6 |
| C-H | N#Cc1ccc([CH]SCc2ccncc2)cc1 + hydrogen atom ([H]) | 352.5 |
| C-S | N#Cc1ccc(C[S])cc1 + [CH2]c1ccncc1 | 274.1 |
| C-S | [CH2]c1ccc(C#N)cc1 + [S]Cc1ccncc1 | 267.9 |

NC(=O)CSCC(F)(F)F

| bond | radicals formed | bond dissociation enthalpy (kJ/mol) |
| --- | --- | --- |
| C-F | NC(=O)CSC[C](F)F + fluorine atom ([F]) | 526.8 |
| N-H | [NH]C(=O)CSCC(F)(F)F + hydrogen atom ([H]) | 471.8 |
| C-N | amino radical ([NH2]) + O=[C]CSCC(F)(F)F | 413.9 |
| C-H | NC(=O)CS[CH]C(F)(F)F + hydrogen atom ([H]) | 396.5 |
| C-C | [CH2]SCC(N)=O + F[C](F)F | 381.6 |
| C-H | NC(=O)[CH]SCC(F)(F)F + hydrogen atom ([H]) | 376.9 |
| C-C | N[C]=O + [CH2]SCC(F)(F)F | 337.9 |
| C-S | NC(=O)C[S] + [CH2]C(F)(F)F | 310.3 |
| C-S | [CH2]C(N)=O + FC(F)(F)C[S] | 297.5 |